Calculated enthalpies of isomers (gas phase, 298.15 K, ±0.01 eV)

**C6H11NO2**

| isomer | ΔH relative to the lowest isomer listed (eV) |
| --- | --- |
| CCC/C=N/CC(=O)O | 0.000 |
| CCC/C=N\CC(=O)O | 0.071 |

**C7H14N2O**

| isomer | ΔH relative to the lowest isomer listed (eV) |
| --- | --- |
| C1CC[C@@H]2NCO[C@@H]2NC1 | 0.000 |
| C1CC[C@@H]2NCO[C@H]2NC1 | 0.086 |

**C11H23F3N2Si**

| isomer | ΔH relative to the lowest isomer listed (eV) |
| --- | --- |
| CN[C@@H]1N[C@@H](F)CCC[C@@]1(C(F)F)[Si](C)(C)C | 0.000 |
| CN[C@@H]1N[C@@H](F)CCC[C@]1(C(F)F)[Si](C)(C)C | 0.002 |
| CN[C@@H]1N[C@H](F)CCC[C@]1(C(F)F)[Si](C)(C)C | 0.038 |
| CN[C@@H]1N[C@H](F)CCC[C@@]1(C(F)F)[Si](C)(C)C | 0.045 |

**C11H13F3N2**

| isomer | ΔH relative to the lowest isomer listed (eV) |
| --- | --- |
| CN(C)C/N=C/c1ccc(C(F)(F)F)cc1 | 0.000 |
| CN(C)C/N=C\c1ccc(C(F)(F)F)cc1 | 0.252 |